**Geometry of CC(=O)/C(Cc1ccc(C#N)cc1)=N/O, C11H10N2O2, calculated (gas phase, Å, at the energy minimum)**

25
CC(=O)/C(Cc1ccc(C#N)cc1)=N/O
C -2.747 0.713 -0.588
C -1.048 2.432 -0.662
H -3.785 0.432 -0.485
O 2.896 0.323 -0.029
C 2.461 -0.581 0.656
H -2.045 -1.296 -0.834
H 3.347 -2.020 1.968
C -1.771 -0.252 -0.788
N 0.849 -2.263 0.958
H 1.417 -0.553 -1.774
H -0.454 -3.567 1.137
C 0.631 -0.945 -1.132
N -4.200 3.872 -0.146
C 1.259 -1.335 0.174
H 2.354 -0.825 2.773
C -0.079 1.460 -0.862
H -0.776 3.477 -0.615
H 0.960 1.742 -0.964
C -0.431 0.111 -0.929
C -2.386 2.059 -0.523
H 0.195 -1.829 -1.592
H 3.951 -0.347 2.139
C -3.390 3.061 -0.316
O -0.281 -2.902 0.465
C 3.076 -0.966 1.970

Rotational constants (GHz): 1.177, 0.321, 0.281